# Computed enthalpies of isomers (isolated molecules, 298.15 K)

## C9H3F3N2 (±3 kJ/mol)

| isomer | ΔH relative to the lowest isomer listed (kJ/mol) |
| --- | --- |
| C#Cc1cnc(C(F)F)c(F)c1C#N | 61.4 |
| C#Cc1cc(C(F)(F)F)cnc1C#N | 0.0 |

## C9H18ClNOS (±1 kJ/mol)

| isomer | ΔH relative to the lowest isomer listed (kJ/mol) |
| --- | --- |
| CS[C@@]1(Cl)O[C@@H](C)CC[C@H](N)[C@@H]1C | 16.7 |
| CS[C@@]1(Cl)O[C@H](C)CC[C@@H](N)[C@@H]1C | 8.3 |
| CS[C@@]1(Cl)O[C@@H](C)CC[C@H](N)[C@H]1C | 0.0 |
| CS[C@@]1(Cl)O[C@@H](C)CC[C@@H](N)[C@@H]1C | 12.4 |

## C8H10S (±0.8 kJ/mol)

| isomer | ΔH relative to the lowest isomer listed (kJ/mol) |
| --- | --- |
| C#CCC(=C)/C=C\SC | 6.3 |
| C#CCC(=C)/C=C/SC | 0.0 |

## C10H14O (±0.9 kJ/mol)

| isomer | ΔH relative to the lowest isomer listed (kJ/mol) |
| --- | --- |
| C=CC/C=C/OC(C=C)C=C | 1.9 |
| C=CC/C=C\OC(C=C)C=C | 0.0 |